Effects of one substituent, computed (isolated molecules, 298.15 K, ±2 kJ/mol)

Bond dissociation enthalpy:

substituent: molecule | product | bond dissociation enthalpy (kJ/mol)
- methylsulfonyl: CC(=O)Oc1ccnc(S(C)(=O)=O)c1 | CC(=O)Oc1c[c]nc(S(C)(=O)=O)c1 + [H] | 456
- aminomethyl: CC(=O)Oc1ccnc(CN)c1 | CC(=O)Oc1c[c]nc(CN)c1 + [H] | 450
- carboxy: CC(=O)Oc1ccnc(C(=O)O)c1 | CC(=O)Oc1c[c]nc(C(=O)O)c1 + [H] | 459
- hydroxy: CC(=O)Oc1ccnc(O)c1 | CC(=O)Oc1c[c]nc(O)c1 + [H] | 456
- methoxy: COc1cc(OC(C)=O)ccn1 | COc1cc(OC(C)=O)c[c]n1 + [H] | 454

Deprotonation enthalpy:

substituent: molecule | product | deprotonation enthalpy (kJ/mol)
- H: N#CCNC(N)=O | N#CCNC([NH-])=O | 1465
- methyl: CNC(=O)NCC#N | C[N-]C(=O)NCC#N | 1465
- aminomethyl: N#CCNC(=O)NCN | N#CCNC(=O)[N-]CN | 1451
- allyl: C=CCNC(=O)NCC#N | C=CC[N-]C(=O)NCC#N | 1456
- carboxymethyl: N#CCNC(=O)NCC(=O)O | N#CCNC(=O)[N-]CC(=O)O | 1386